Interaction energies, computed (gas phase, molecules kept rigid in the shapes that they have in contact, zero with the same shapes far apart, from a machine-learned potential, ±0.004 eV)

**C#C[C@@H](Cl)CBr and Nc1ccccc1, Br···C**

distance (Å): energy (eV)
- 3.61: -0.155
- 3.81: -0.273
- 4.01: -0.301
- 4.21: -0.284
- 4.41: -0.250
- 4.71: -0.194
- 5.01: -0.144
- 5.51: -0.087
- 6.01: -0.053
- 7.01: -0.022
- 8.01: -0.010
- 10.01: -0.003

**CCC(=O)F and CS, C···S**

- 3.01: -0.099
- 3.21: -0.177
- 3.41: -0.195
- 3.61: -0.185
- 3.81: -0.163
- 4.11: -0.128
- 4.41: -0.097
- 4.91: -0.061
- 5.41: -0.039
- 6.41: -0.018
- 7.41: -0.009
- 9.41: -0.004

**CC(=O)NCCl and Clc1ccccc1, Cl···C**

- 3.17: -0.163
- 3.37: -0.259
- 3.57: -0.281
- 3.77: -0.268
- 3.97: -0.239
- 4.27: -0.191
- 4.57: -0.147
- 5.07: -0.094
- 5.57: -0.061
- 6.57: -0.028
- 7.57: -0.014
- 9.57: -0.005

**NCCN and c1cc[nH]c1, N···H**

- 1.57: -0.185
- 1.77: -0.365
- 1.97: -0.405
- 2.17: -0.383
- 2.37: -0.338
- 2.67: -0.264
- 2.97: -0.200
- 3.47: -0.125
- 3.97: -0.080
- 4.97: -0.037
- 5.97: -0.020
- 7.97: -0.008